## Enthalpies of isomers, computed (isolated molecules, 298.15 K)

### C14H17N3O (±0.3 kcal/mol)

isomer	ΔH relative to the lowest isomer listed (kcal/mol)
[N-]=[N+]=NC(=O)[C@H]1CCC[C@@H](Cc2ccccc2)C1	0.0
[N-]=[N+]=NC(=O)[C@H]1CCC[C@H](Cc2ccccc2)C1	0.4

### C11H14F2O3 (±0.7 kcal/mol)

isomer	ΔH relative to the lowest isomer listed (kcal/mol)
COc1ccc([C@](O)(CC(F)F)OC)cc1	0.0
COc1ccc(C[C@](O)(OC)C(F)F)cc1	3.6
COc1ccc(COCOCC(F)F)cc1	16.7

### C9H20N4O2 (±0.2 kcal/mol)

isomer	ΔH relative to the lowest isomer listed (kcal/mol)
CCO[C@H]1NCC[C@@H]1N(C)CN/C=N\O	0.0
CCO[C@H]1NCC[C@@H]1N(C)CN/C=N/O	1.8
CCO[C@H]1NCC[C@H]1N(C)CN/C=N\O	3.3
CCO[C@H]1NCC[C@H]1N(C)CN/C=N/O	6.3

### C9H12NO5P (±0.7 kcal/mol)

isomer	ΔH relative to the lowest isomer listed (kcal/mol)
COP(=O)(Cc1ccc([N+](=O)[O-])cc1)OC	0.0
COP(OC)OCc1ccc([N+](=O)[O-])cc1	34.6